Bond dissociation enthalpies (computed, isolated molecules, 298.15 K, some bonds left out, ±0.02 eV)

**NCc1cocc1S**

| bond | radicals formed | bond dissociation enthalpy (eV) |
| --- | --- | --- |
| C-H | NCc1co[c]c1S + hydrogen atom, [H] | 5.230 |
| C-H | NCc1[c]occ1S + hydrogen atom, [H] | 5.175 |
| C-C | [CH2]N + Sc1[c]coc1 | 4.566 |
| N-H | [NH]Cc1cocc1S + hydrogen atom, [H] | 4.384 |
| C-S | NCc1[c]coc1 + sulfanyl radical, [SH] | 4.158 |
| C-H | N[CH]c1cocc1S + hydrogen atom, [H] | 3.651 |
| S-H | NCc1cocc1[S] + hydrogen atom, [H] | 3.387 |
| C-N | amino radical, [NH2] + [CH2]c1cocc1S | 3.265 |

**CC(=O)N1CCN(S)CC1**

| bond | radicals formed | bond dissociation enthalpy (eV) |
| --- | --- | --- |
| C-H | [CH2]C(=O)N1CCN(S)CC1 + hydrogen atom, [H] | 4.301 |
| C-H | CC(=O)N1C[CH]N(S)CC1 + hydrogen atom, [H] | 4.095 |
| C-H | CC(=O)N1[CH]CN(S)CC1 + hydrogen atom, [H] | 4.041 |
| C-N | acetyl radical, C[C]=O + SN1CC[N]CC1 | 3.961 |
| C-C | methyl radical, [CH3] + O=[C]N1CCN(S)CC1 | 3.744 |
| S-H | CC(=O)N1CCN([S])CC1 + hydrogen atom, [H] | 3.083 |
| N-S | CC(=O)N1CC[N]CC1 + sulfanyl radical, [SH] | 2.730 |

**NC(CF)CCF**

| bond | radicals formed | bond dissociation enthalpy (eV) |
| --- | --- | --- |
| C-F | [CH2]C(N)CCF + fluorine atom, [F] | 4.928 |
| C-F | [CH2]CC(N)CF + fluorine atom, [F] | 4.889 |
| C-H | NC([CH]CF)CF + hydrogen atom, [H] | 4.385 |
| N-H | [NH]C(CF)CCF + hydrogen atom, [H] | 4.374 |
| C-H | NC([CH]F)CCF + hydrogen atom, [H] | 4.341 |
| C-H | NC(CF)C[CH]F + hydrogen atom, [H] | 4.306 |
| C-C | [CH2]C(N)CF + [CH2]F | 3.991 |
| C-H | N[C](CF)CCF + hydrogen atom, [H] | 3.936 |
| C-N | amino radical, [NH2] + FC[CH]CCF | 3.798 |
| C-C | N[CH]CCF + [CH2]F | 3.672 |
| C-C | N[CH]CF + [CH2]CF | 3.579 |

**COC(=O)CCBr**

| bond | radicals formed | bond dissociation enthalpy (eV) |
| --- | --- | --- |
| C-O | methoxy radical, C[O] + O=[C]CCBr | 4.364 |
| C-H | [CH2]OC(=O)CCBr + hydrogen atom, [H] | 4.322 |
| C-H | COC(=O)C[CH]Br + hydrogen atom, [H] | 4.307 |
| C-H | COC(=O)[CH]CBr + hydrogen atom, [H] | 4.053 |
| C-C | CO[C]=O + [CH2]CBr | 3.945 |
| C-O | methyl radical, [CH3] + [O]C(=O)CCBr | 3.861 |
| C-C | [CH2]C(=O)OC + [CH2]Br | 3.716 |
| C-Br | [CH2]CC(=O)OC + bromine atom, [Br] | 3.057 |

**C=CC1CCC(C(=O)O)C1**

| bond | radicals formed | bond dissociation enthalpy (eV) |
| --- | --- | --- |
| C-H | [CH]=CC1CCC(C(=O)O)C1 + hydrogen atom, [H] | 4.821 |
| C-O | C=CC1CCC([C]=O)C1 + hydroxyl radical, [OH] | 4.734 |
| O-H | C=CC1CCC(C([O])=O)C1 + hydrogen atom, [H] | 4.731 |
| C-H | C=[C]C1CCC(C(=O)O)C1 + hydrogen atom, [H] | 4.694 |
| C-C | vinyl radical, [CH]=C + O=C(O)C1C[CH]CC1 | 4.244 |
| C-H | C=CC1[CH]CC(C(=O)O)C1 + hydrogen atom, [H] | 4.220 |
| C-H | C=CC1[CH]C(C(=O)O)CC1 + hydrogen atom, [H] | 4.210 |
| C-H | C=CC1C[CH]C(C(=O)O)C1 + hydrogen atom, [H] | 4.194 |
| C-C | C=CC1C[CH]CC1 + O=[C]O | 3.883 |
| C-H | C=CC1CC[C](C(=O)O)C1 + hydrogen atom, [H] | 3.866 |
| C-H | C=C[C]1CCC(C(=O)O)C1 + hydrogen atom, [H] | 3.546 |

**CCCC(=O)N(C)CC=O**

| bond | radicals formed | bond dissociation enthalpy (eV) |
| --- | --- | --- |
| C-H | [CH2]CCC(=O)N(C)CC=O + hydrogen atom, [H] | 4.398 |
| C-H | C[CH]CC(=O)N(C)CC=O + hydrogen atom, [H] | 4.296 |
| C-H | CC[CH]C(=O)N(C)CC=O + hydrogen atom, [H] | 4.110 |
| C-H | [CH2]N(CC=O)C(=O)CCC + hydrogen atom, [H] | 4.043 |
| C-N | CCC[C]=O + C[N]CC=O | 3.953 |
| C-N | CCCC(=O)[N]CC=O + methyl radical, [CH3] | 3.918 |
| C-C | methyl radical, [CH3] + [CH2]CC(=O)N(C)CC=O | 3.892 |
| C-H | CCCC(=O)N(C)C[C]=O + hydrogen atom, [H] | 3.873 |
| C-C | [CH2]CC + CN([C]=O)CC=O | 3.772 |
| C-C | ethyl radical, [CH2]C + [CH2]C(=O)N(C)CC=O | 3.732 |
| C-H | CCCC(=O)N(C)[CH]C=O + hydrogen atom, [H] | 3.617 |
| C-N | CCCC(=O)[N]C + [CH2]C=O | 3.574 |
| C-C | [CH2]N(C)C(=O)CCC + formyl radical, [CH]=O | 3.316 |

**O=C(Cc1ccc([N+](=O)[O-])cc1)OO**

| bond | radicals formed | bond dissociation enthalpy (eV) |
| --- | --- | --- |
| C-H | O=C(Cc1c[c]c([N+](=O)[O-])cc1)OO + hydrogen atom, [H] | 5.019 |
| C-H | O=C(Cc1[c]cc([N+](=O)[O-])cc1)OO + hydrogen atom, [H] | 4.933 |
| C-C | [CH2]C(=O)OO + O=[N+]([O-])c1cc[c]cc1 | 4.267 |
| O-H | [O]OC(=O)Cc1ccc([N+](=O)[O-])cc1 + hydrogen atom, [H] | 4.214 |
| C-H | O=C([CH]c1ccc([N+](=O)[O-])cc1)OO + hydrogen atom, [H] | 3.668 |
| C-O | O=[C]Cc1ccc([N+](=O)[O-])cc1 + [O]O | 3.556 |
| C-N | O=C(Cc1cc[c]cc1)OO + O=[N+][O-] | 3.173 |
| O-O | [O]C(=O)Cc1ccc([N+](=O)[O-])cc1 + hydroxyl radical, [OH] | 1.995 |

**N#CCNCF**

| bond | radicals formed | bond dissociation enthalpy (eV) |
| --- | --- | --- |
| C-F | [CH2]NCC#N + fluorine atom, [F] | 4.853 |
| C-C | [C]#N + [CH2]NCF | 4.840 |
| N-H | N#CC[N]CF + hydrogen atom, [H] | 4.394 |
| C-H | N#CCN[CH]F + hydrogen atom, [H] | 4.330 |
| C-N | N#CC[NH] + [CH2]F | 4.016 |
| C-H | N#C[CH]NCF + hydrogen atom, [H] | 3.670 |
| C-N | [CH2]C#N + [NH]CF | 3.292 |